Isomers (computed, isolated molecules, 298.15 K)

C14H12O2 (±0.7 kcal/mol)

isomer: relative enthalpy (kcal/mol)
O=C(O)c1cccc(Cc2ccccc2)c1: 0.0
CC(=O)c1cccc(Oc2ccccc2)c1: 24.3
COc1ccc(-c2cccc(C=O)c2)cc1: 28.7
CC#Cc1ccc(-c2ccc(OC)cc2)o1: 73.2

C12H21NO2 (±0.2 kcal/mol)

C[C@H]1CCC[C@@H]1[C@H](O)[C@]12CCN[C@H]1CO2: 0.0
C[C@H]1CCC[C@H]1[C@@H](O)[C@@]12CCN[C@@H]1CO2: 0.3
C[C@H]1CCC[C@H]1[C@@H](O)[C@]12CCN[C@H]1CO2: 2.0
C[C@H]1CCC[C@H]1[C@@H](O)[C@]12CCN[C@@H]1CO2: 38.7